# Geometry, calculated (isolated molecules, Å, at the energy minimum)

27
C12H12O2S
H 1.07 -0.50 -6.53
O 0.06 0.72 -4.92
C -0.09 0.40 0.28
C 0.94 0.56 3.93
H -2.99 1.89 -0.93
C 0.79 0.87 2.58
H 0.50 1.29 0.07
H -2.21 -0.18 0.13
C -0.46 -1.15 2.24
S 0.64 -0.97 -0.72
H -1.26 2.56 -0.91
H -0.99 -1.83 1.58
C -1.95 1.75 -0.68
H 0.51 -0.87 5.47
H -0.16 0.56 -2.42
H 1.57 -1.80 -3.39
C 0.09 0.02 1.73
H 1.21 1.79 2.19
C 0.44 -0.34 -2.31
C 0.39 -0.62 4.43
O 1.29 -0.97 -5.72
C 0.96 -0.90 -3.41
H 1.48 1.23 4.58
C -1.52 0.63 -0.10
H -0.73 -2.39 3.97
C 0.70 -0.28 -4.72
C -0.30 -1.47 3.58
SMILES: C=C[C@H](S/C=C/C(=O)O)c1ccccc1